# Calculated conformers (gas phase, atoms numbered as in the SMILES, hydrogens last, machine-learned potential, ±0.1 kcal/mol)

## C=C[C@H](O/C=C/[SiH3])OC(C)=O

| conformer | shape | relative energy (kcal/mol) |
| --- | --- | --- |
| 1 | C1-C2-C3-O4 -131°; C2-C3-O4-C5 166°; C3-O4-C5-C6 -1°; C2-C3-O8-C9 -107°; C3-O8-C9-C10 -179° | 0.00 |
| 2 | C1-C2-C3-O4 129°; C2-C3-O4-C5 164°; C3-O4-C5-C6 -2°; C2-C3-O8-C9 -114°; C3-O8-C9-C10 -177° | 0.58 |
| 3 | C1-C2-C3-O4 -125°; C2-C3-O4-C5 160°; C3-O4-C5-C6 172°; C2-C3-O8-C9 -144°; C3-O8-C9-C10 -179° | 0.72 |
| 4 | C1-C2-C3-O4 -10°; C2-C3-O4-C5 153°; C3-O4-C5-C6 173°; C2-C3-O8-C9 -147°; C3-O8-C9-C10 -177° | 0.74 |
| 5 | C1-C2-C3-O4 -127°; C2-C3-O4-C5 86°; C3-O4-C5-C6 -7°; C2-C3-O8-C9 -160°; C3-O8-C9-C10 -177° | 1.49 |

## C=C[C@H](O/C=C\[SiH3])OC(C)=O

| conformer | shape | relative energy (kcal/mol) |
| --- | --- | --- |
| 1 | C1-C2-C3-O4 -9°; C2-C3-O4-C5 141°; C3-O4-C5-C6 -175°; C2-C3-O8-C9 -155°; C3-O8-C9-C10 -176° | 0.00 |
| 2 | C1-C2-C3-O4 -125°; C2-C3-O4-C5 161°; C3-O4-C5-C6 172°; C2-C3-O8-C9 -144°; C3-O8-C9-C10 -180° | 0.21 |
| 3 | C1-C2-C3-O4 -125°; C2-C3-O4-C5 164°; C3-O4-C5-C6 165°; C2-C3-O8-C9 -143°; C3-O8-C9-C10 -179° | 0.21 |
| 4 | C1-C2-C3-O4 -136°; C2-C3-O4-C5 168°; C3-O4-C5-C6 171°; C2-C3-O8-C9 -91°; C3-O8-C9-C10 178° | 0.81 |
| 5 | C1-C2-C3-O4 -5°; C2-C3-O4-C5 166°; C3-O4-C5-C6 168°; C2-C3-O8-C9 -85°; C3-O8-C9-C10 -179° | 1.08 |